**Geometry, calculated (gas phase, Å, at the energy minimum)**

16
C4H7NO4
C -1.0008 0.6937 -0.3287
O 2.1837 -0.3081 -1.5884
O -1.6622 0.9469 -1.3275
H 1.6892 -1.3279 2.0070
N 0.2777 0.1938 -0.4356
H -0.5430 0.5966 -2.4890
C 1.1558 -1.3250 1.0620
H -0.8827 1.6039 1.5952
O 0.3685 0.3065 -2.7358
O 0.9864 0.0599 0.7402
H -2.5300 1.2760 0.9874
C -1.5161 0.8996 1.0613
H 1.7461 -1.8178 0.2944
C 1.0449 0.0458 -1.6348
H -1.5025 -0.0359 1.6168
H 0.1851 -1.8082 1.1755
SMILES: CON(C(C)=O)C(=O)O

30
C12H13NO4
H 0.9303 2.0373 -1.7166
H -0.4102 2.5448 -2.7558
O 0.1562 0.6458 -3.0375
H 0.2408 -1.2068 5.6140
C -0.0942 -0.7210 4.7092
C -0.0215 -0.5040 2.3036
C 1.4667 -0.9583 -4.8272
C 0.4090 -1.1179 3.4769
C 0.8161 -0.4146 -2.4932
C -1.4737 0.9258 3.6110
C -1.0415 0.2977 4.7709
O 0.3642 -2.0029 -0.8268
C 1.4709 -1.2667 -3.5349
H 0.3332 -0.8468 1.3412
O -1.3014 -1.4240 -2.0950
C -0.9925 1.4283 -1.0234
H -2.2052 1.7202 3.6353
C -0.5760 1.3425 0.2385
C -0.0407 1.7411 -2.1243
H -1.4430 0.6075 5.7252
N -0.1492 -1.3558 -1.7311
H 0.9779 -0.0646 -5.1834
H 1.9540 -1.6007 -5.5449
H 0.4633 1.4682 0.5266
H 1.9518 -2.1606 -3.1605
H -2.0326 1.2557 -1.2626
C -0.9531 0.5225 2.3877
H 1.1289 -1.9217 3.4176
H 1.5180 -0.1260 -1.7065
O -1.4463 1.1552 1.2657
SMILES: C=C[C@@H](OC/C=C/Oc1ccccc1)[N+](=O)[O-]